**Reaction thermochemistry (calculated, gas phase, 298.15 K, machine-learned potential, ±0.6 kcal/mol)**

| reaction | ΔH (kcal/mol) | Gibbs energy of reaction (kcal/mol) |
| --- | --- | --- |
| CC1C(=O)NC1Br + CO → O=C1NC(Br)C1CO + C | -6.3 | -4.1 |
| C=C1C(=O)NC1Br + O → O=C1NC(Br)C1CO | -12.3 | -1.1 |
| O=C1NC(C2CO2)C1(F)Cl + Cl → O=C1NC(C2CO2)C1F + ClCl | 29.2 | 28.6 |
| O=C1NC(C(O)CO)C1F → O=C1NC(C2CO2)C1F + O | 23.2 | 12.5 |
| O=C1NC(C(Cl)Cl)C1S + Cl → O=C1NC(CCl)C1S + ClCl | 26.8 | 26.0 |
| CC1NC(=O)C1S + CCl → O=C1NC(CCl)C1S + C | -3.4 | -2.2 |